## Conformers, computed (isolated molecules, atoms numbered as in the SMILES, hydrogens last, ±0.1 kcal/mol)

### COCc1ccc(P(C)C)o1

{"conformer": "1", "shape": "C1-O2-C3-C4 65°; O2-C3-C4-C5 -116°; C6-C7-P8-C9 129°", "energy_above_the_lowest_kcal_per_mol": 0.00}
{"conformer": "2", "shape": "C1-O2-C3-C4 -66°; O2-C3-C4-C5 111°; C6-C7-P8-C9 -132°", "energy_above_the_lowest_kcal_per_mol": 0.01}
{"conformer": "3", "shape": "C1-O2-C3-C4 65°; O2-C3-C4-C5 84°; C6-C7-P8-C9 127°", "energy_above_the_lowest_kcal_per_mol": 0.30}
{"conformer": "4", "shape": "C1-O2-C3-C4 179°; O2-C3-C4-C5 0°; C6-C7-P8-C9 131°", "energy_above_the_lowest_kcal_per_mol": 0.99}

### COCc1ccc(S)o1

{"conformer": "1", "shape": "C1-O2-C3-C4 -67°; O2-C3-C4-C5 111°; C6-C7-S8-H17 -113°", "energy_above_the_lowest_kcal_per_mol": 0.00}
{"conformer": "2", "shape": "C1-O2-C3-C4 -64°; O2-C3-C4-C5 -76°; C6-C7-S8-H17 109°", "energy_above_the_lowest_kcal_per_mol": 0.23}
{"conformer": "3", "shape": "C1-O2-C3-C4 179°; O2-C3-C4-C5 -4°; C6-C7-S8-H17 -107°", "energy_above_the_lowest_kcal_per_mol": 0.69}
{"conformer": "4", "shape": "C1-O2-C3-C4 -65°; O2-C3-C4-C5 110°; C6-C7-S8-H17 -5°", "energy_above_the_lowest_kcal_per_mol": 1.77}
{"conformer": "5", "shape": "C1-O2-C3-C4 -180°; O2-C3-C4-C5 0°; C6-C7-S8-H17 0°", "energy_above_the_lowest_kcal_per_mol": 2.91}

### COCc1ccco1

{"conformer": "1", "shape": "C1-O2-C3-C4 -66°; O2-C3-C4-C5 110°", "energy_above_the_lowest_kcal_per_mol": 0.00}
{"conformer": "2", "shape": "C1-O2-C3-C4 64°; O2-C3-C4-C5 80°", "energy_above_the_lowest_kcal_per_mol": 0.27}
{"conformer": "3", "shape": "C1-O2-C3-C4 180°; O2-C3-C4-C5 0°", "energy_above_the_lowest_kcal_per_mol": 0.95}

### COP(=O)(OC)Oc1ccc(N(C)C)o1

{"conformer": "1", "shape": "C1-O2-P3-O4 -43°; O2-P3-O5-C6 91°; O2-P3-O7-C8 -176°; P3-O7-C8-C9 37°; C10-C11-N12-C13 -134°", "energy_above_the_lowest_kcal_per_mol": 0.00}
{"conformer": "2", "shape": "C1-O2-P3-O4 -47°; O2-P3-O5-C6 -52°; O2-P3-O7-C8 -177°; P3-O7-C8-C9 42°; C10-C11-N12-C13 -2°", "energy_above_the_lowest_kcal_per_mol": 0.15}
{"conformer": "3", "shape": "C1-O2-P3-O4 -51°; O2-P3-O5-C6 146°; O2-P3-O7-C8 176°; P3-O7-C8-C9 43°; C10-C11-N12-C13 136°", "energy_above_the_lowest_kcal_per_mol": 0.41}
{"conformer": "4", "shape": "C1-O2-P3-O4 -48°; O2-P3-O5-C6 178°; O2-P3-O7-C8 52°; P3-O7-C8-C9 6°; C10-C11-N12-C13 135°", "energy_above_the_lowest_kcal_per_mol": 0.86}
{"conformer": "5", "shape": "C1-O2-P3-O4 47°; O2-P3-O5-C6 174°; O2-P3-O7-C8 61°; P3-O7-C8-C9 -24°; C10-C11-N12-C13 -4°", "energy_above_the_lowest_kcal_per_mol": 1.15}

### COP(=O)(OC)c1ccc(C=O)o1

{"conformer": "1", "shape": "C1-O2-P3-O4 -54°; O2-P3-O5-C6 -171°; O2-P3-C7-C8 126°; C9-C10-C11-O12 0°", "energy_above_the_lowest_kcal_per_mol": 0.00}
{"conformer": "2", "shape": "C1-O2-P3-O4 46°; O2-P3-O5-C6 -173°; O2-P3-C7-C8 128°; C9-C10-C11-O12 0°", "energy_above_the_lowest_kcal_per_mol": 0.07}
{"conformer": "3", "shape": "C1-O2-P3-O4 47°; O2-P3-O5-C6 -175°; O2-P3-C7-C8 128°; C9-C10-C11-O12 180°", "energy_above_the_lowest_kcal_per_mol": 0.96}
{"conformer": "4", "shape": "C1-O2-P3-O4 48°; O2-P3-O5-C6 40°; O2-P3-C7-C8 128°; C9-C10-C11-O12 179°", "energy_above_the_lowest_kcal_per_mol": 1.00}
{"conformer": "5", "shape": "C1-O2-P3-O4 37°; O2-P3-O5-C6 -86°; O2-P3-C7-C8 -10°; C9-C10-C11-O12 0°", "energy_above_the_lowest_kcal_per_mol": 1.25}

### COP(=O)(OC)c1ccc(Cc2ccccc2)o1

{"conformer": "1", "shape": "C1-O2-P3-O4 45°; O2-P3-O5-C6 -70°; O2-P3-C7-C8 128°; C9-C10-C11-C12 1°; C10-C11-C12-C13 87°", "energy_above_the_lowest_kcal_per_mol": 0.00}
{"conformer": "2", "shape": "C1-O2-P3-O4 47°; O2-P3-O5-C6 -176°; O2-P3-C7-C8 128°; C9-C10-C11-C12 2°; C10-C11-C12-C13 92°", "energy_above_the_lowest_kcal_per_mol": 0.03}
{"conformer": "3", "shape": "C1-O2-P3-O4 -55°; O2-P3-O5-C6 -176°; O2-P3-C7-C8 122°; C9-C10-C11-C12 105°; C10-C11-C12-C13 78°", "energy_above_the_lowest_kcal_per_mol": 0.26}
{"conformer": "4", "shape": "C1-O2-P3-O4 176°; O2-P3-O5-C6 176°; O2-P3-C7-C8 -117°; C9-C10-C11-C12 120°; C10-C11-C12-C13 96°", "energy_above_the_lowest_kcal_per_mol": 0.75}
{"conformer": "5", "shape": "C1-O2-P3-O4 -169°; O2-P3-O5-C6 -175°; O2-P3-C7-C8 121°; C9-C10-C11-C12 1°; C10-C11-C12-C13 87°", "energy_above_the_lowest_kcal_per_mol": 1.01}